# Conformers, calculated (gas phase, atoms numbered as in the SMILES, hydrogens last, ±0.4 kJ/mol)

## CS[C@H]1C[C@@H]2CNCS[C@@H]2CC[C@H]1C(C)(C)C

conformer: shape | ΔE (kJ/mol)
- 1: C1-S2-C3-C4 88°; C12-C13-C14-C15 -162°; C4 on C5 axial; C11 on C10 equatorial | 0.0
- 2: C1-S2-C3-C4 57°; C12-C13-C14-C15 169°; C4 on C5 axial; C11 on C10 equatorial | 1.3
- 3: C1-S2-C3-C4 58°; C12-C13-C14-C15 51°; C4 on C5 equatorial; C11 on C10 axial | 15.7

## CS[C@H]1C[C@H]2CO[C@](B(O)O)([C@H](CO)n3cnc(F)c3)C[C@@H]2CS1

- 1: C1-S2-C3-C4 169°; O7-C8-B9-O10 -32°; C8-B9-O10-H34 5°; C8-B9-O11-H35 175°; O7-C8-C12-C13 -71°; S2 on C3 equatorial; C6 on C5 equatorial; C21 on C22 equatorial; C4 on C5 equatorial; B9 on C8 axial; C12 on C8 equatorial; C23 on C22 equatorial; hydrogen bond O14-H···O7 1.90 Å | 0.0
- 2: C1-S2-C3-C4 169°; O7-C8-B9-O10 160°; C8-B9-O10-H34 177°; C8-B9-O11-H35 -6°; O7-C8-C12-C13 -167°; S2 on C3 equatorial; C6 on C5 equatorial; C21 on C22 equatorial; C4 on C5 equatorial; B9 on C8 axial; C12 on C8 equatorial; C23 on C22 equatorial | 1.5
- 3: C1-S2-C3-C4 -56°; O7-C8-B9-O10 158°; C8-B9-O10-H34 178°; C8-B9-O11-H35 -5°; O7-C8-C12-C13 177°; S2 on C3 equatorial; C6 on C5 equatorial; C21 on C22 equatorial; C4 on C5 equatorial; B9 on C8 axial; C12 on C8 equatorial; C23 on C22 equatorial | 4.3
- 4: C1-S2-C3-C4 81°; O7-C8-B9-O10 -44°; C8-B9-O10-H34 -3°; C8-B9-O11-H35 -179°; O7-C8-C12-C13 -171°; S2 on C3 equatorial; C6 on C5 equatorial; C21 on C22 equatorial; C4 on C5 equatorial; B9 on C8 axial; C12 on C8 equatorial; C23 on C22 equatorial | 7.6
- 5: C1-S2-C3-C4 171°; O7-C8-B9-O10 168°; C8-B9-O10-H34 177°; C8-B9-O11-H35 0°; O7-C8-C12-C13 52°; hydrogen bond O11-H···O7 2.30 Å | 16.1